Conformers (computed, gas phase, atoms numbered as in the SMILES, hydrogens last, machine-learned potential, ±0.4 kJ/mol)

**COC/C=C/C=N\P(C)C**

{"conformer": "1", "shape": "C1-O2-C3-C4 -179°; O2-C3-C4-C5 2°; C4-C5-C6-N7 175°; C6-N7-P8-C9 -73°", "energy_above_the_lowest_kj_per_mol": 0.00}
{"conformer": "2", "shape": "C1-O2-C3-C4 82°; O2-C3-C4-C5 8°; C4-C5-C6-N7 174°; C6-N7-P8-C9 -174°", "energy_above_the_lowest_kj_per_mol": 2.90}
{"conformer": "3", "shape": "C1-O2-C3-C4 -176°; O2-C3-C4-C5 -129°; C4-C5-C6-N7 176°; C6-N7-P8-C9 -76°", "energy_above_the_lowest_kj_per_mol": 3.51}
{"conformer": "4", "shape": "C1-O2-C3-C4 -71°; O2-C3-C4-C5 124°; C4-C5-C6-N7 -180°; C6-N7-P8-C9 125°", "energy_above_the_lowest_kj_per_mol": 5.49}

**COC/C=C\C=N\P(C)C**

{"conformer": "1", "shape": "C1-O2-C3-C4 -73°; O2-C3-C4-C5 122°; C4-C5-C6-N7 179°; C6-N7-P8-C9 -136°", "energy_above_the_lowest_kj_per_mol": 0.00}
{"conformer": "2", "shape": "C1-O2-C3-C4 180°; O2-C3-C4-C5 -177°; C4-C5-C6-N7 -3°; C6-N7-P8-C9 -134°", "energy_above_the_lowest_kj_per_mol": 0.10}
{"conformer": "3", "shape": "C1-O2-C3-C4 178°; O2-C3-C4-C5 142°; C4-C5-C6-N7 177°; C6-N7-P8-C9 -133°", "energy_above_the_lowest_kj_per_mol": 0.34}
{"conformer": "4", "shape": "C1-O2-C3-C4 178°; O2-C3-C4-C5 142°; C4-C5-C6-N7 179°; C6-N7-P8-C9 -124°", "energy_above_the_lowest_kj_per_mol": 0.36}
{"conformer": "5", "shape": "C1-O2-C3-C4 179°; O2-C3-C4-C5 1°; C4-C5-C6-N7 -178°; C6-N7-P8-C9 -116°", "energy_above_the_lowest_kj_per_mol": 2.29}